Bond strengths, computed (gas phase, 298.15 K, from a machine-learned potential, ±0.02 eV)

O=C(C1CC1)C1CC1:

bond: radicals formed; bond dissociation enthalpy (eV)
- C-H: O=C(C1[CH]C1)C1CC1 + [H]; 4.742
- C-H: O=C([C]1CC1)C1CC1 + [H]; 4.578
- C-C: O=[C]C1CC1 + [CH]1CC1; 4.168

CCNS(=O)(=O)c1cccc(Br)c1:

- C-H: CCNS(=O)(=O)c1[c]c(Br)ccc1 + [H]; 5.007
- C-H: CCNS(=O)(=O)c1[c]ccc(Br)c1 + [H]; 4.985
- C-H: CCNS(=O)(=O)c1cc[c]c(Br)c1 + [H]; 4.961
- C-H: CCNS(=O)(=O)c1c[c]cc(Br)c1 + [H]; 4.910
- C-H: [CH2]CNS(=O)(=O)c1cccc(Br)c1 + [H]; 4.434
- N-H: CC[N]S(=O)(=O)c1cccc(Br)c1 + [H]; 4.386
- C-H: C[CH]NS(=O)(=O)c1cccc(Br)c1 + [H]; 4.097
- C-N: [CH2]C + [NH]S(=O)(=O)c1cccc(Br)c1; 3.902
- C-C: [CH3] + [CH2]NS(=O)(=O)c1cccc(Br)c1; 3.726
- C-S: CCN[S](=O)=O + Brc1c[c]ccc1; 3.643
- C-Br: CCNS(=O)(=O)c1c[c]ccc1 + [Br]; 3.543
- N-S: CC[NH] + O=[S](=O)c1cccc(Br)c1; 3.252

CS(=O)(=O)C1C(=O)OCC1F:

- C-F: CS(=O)(=O)C1[CH]COC1=O + [F]; 4.769
- C-H: [CH2]S(=O)(=O)C1C(=O)OCC1F + [H]; 4.548
- C-H: CS(=O)(=O)C1[C](F)COC1=O + [H]; 4.437
- C-H: CS(=O)(=O)[C]1C(=O)OCC1F + [H]; 4.380
- C-H: CS(=O)(=O)C1C(=O)O[CH]C1F + [H]; 4.297
- C-S: [CH3] + O=C1OCC(F)C1[S](=O)=O; 3.287
- C-S: C[S](=O)=O + O=C1[CH]C(F)CO1; 2.903

CS(=O)(=O)OCc1ccc(Cl)cc1:

- C-H: CS(=O)(=O)OCc1c[c]c(Cl)cc1 + [H]; 4.979
- C-H: CS(=O)(=O)OCc1[c]cc(Cl)cc1 + [H]; 4.952
- C-H: [CH2]S(=O)(=O)OCc1ccc(Cl)cc1 + [H]; 4.537
- C-C: [CH2]OS(C)(=O)=O + Clc1cc[c]cc1; 4.522
- C-Cl: CS(=O)(=O)OCc1cc[c]cc1 + [Cl]; 4.198
- C-H: CS(=O)(=O)O[CH]c1ccc(Cl)cc1 + [H]; 3.806
- O-S: C[S](=O)=O + [O]Cc1ccc(Cl)cc1; 3.561
- C-S: [CH3] + O=[S](=O)OCc1ccc(Cl)cc1; 3.423
- C-O: CS([O])(=O)=O + [CH2]c1ccc(Cl)cc1; 3.278

CS(=O)(=O)CS(=O)(=O)NCS:

- N-H: CS(=O)(=O)CS(=O)(=O)[N]CS + [H]; 4.615
- C-H: [CH2]S(=O)(=O)CS(=O)(=O)NCS + [H]; 4.548
- C-H: CS(=O)(=O)[CH]S(=O)(=O)NCS + [H]; 4.418
- C-H: CS(=O)(=O)CS(=O)(=O)N[CH]S + [H]; 4.053
- S-H: CS(=O)(=O)CS(=O)(=O)NC[S] + [H]; 3.830
- C-N: CS(=O)(=O)CS([NH])(=O)=O + [CH2]S; 3.800
- N-S: CS(=O)(=O)C[S](=O)=O + [NH]CS; 3.459
- C-S: [CH2]S(C)(=O)=O + O=[S](=O)NCS; 3.358
- C-S: [CH3] + O=[S](=O)CS(=O)(=O)NCS; 3.276
- C-S: C[S](=O)=O + [CH2]S(=O)(=O)NCS; 3.170
- C-S: [CH2]NS(=O)(=O)CS(C)(=O)=O + [SH]; 3.089

CON1CC(N)CC1=O:

- N-H: CON1CC([NH])CC1=O + [H]; 4.366
- C-H: [CH2]ON1CC(N)CC1=O + [H]; 4.286
- C-H: CON1CC(N)[CH]C1=O + [H]; 4.134
- C-H: CON1[CH]C(N)CC1=O + [H]; 4.078
- C-H: CON1C[C](N)CC1=O + [H]; 3.976
- C-N: CON1C[CH]CC1=O + [NH2]; 3.700
- N-O: C[O] + NC1C[N]C(=O)C1; 2.582
- C-O: [CH3] + NC1CC(=O)N([O])C1; 2.489

C=CCCN=C(CBr)OC:

- C-H: [CH]=CCCN=C(CBr)OC + [H]; 4.833
- C-H: C=[C]CCN=C(CBr)OC + [H]; 4.654
- C-C: [CH]=C + [CH2]CN=C(CBr)OC; 4.402
- C-H: [CH2]OC(CBr)=NCCC=C + [H]; 4.302
- C-O: C=CCCN=[C]CBr + C[O]; 4.199
- C-H: C=CCCN=C([CH]Br)OC + [H]; 4.042
- C-C: C=CCCN=[C]OC + [CH2]Br; 3.989
- C-H: C=CC[CH]N=C(CBr)OC + [H]; 3.790
- C-H: C=C[CH]CN=C(CBr)OC + [H]; 3.734
- C-N: [CH2]CC=C + COC(=[N])CBr; 3.571
- C-O: C=CCCN=C([O])CBr + [CH3]; 3.133
- C-C: [CH2]C=C + [CH2]N=C(CBr)OC; 2.773
- C-Br: [CH2]C(=NCCC=C)OC + [Br]; 2.705

O=C(C[SiH3])C(=O)CCCl:

- C-H: O=C(C[SiH3])C(=O)C[CH]Cl + [H]; 4.219
- C-H: O=C([CH][SiH3])C(=O)CCCl + [H]; 4.068
- Si-H: O=C(C[SiH2])C(=O)CCCl + [H]; 3.991
- C-H: O=C([CH]CCl)C(=O)C[SiH3] + [H]; 3.976
- C-C: O=[C]C(=O)CCCl + [CH2][SiH3]; 3.646
- C-Cl: [CH2]CC(=O)C(=O)C[SiH3] + [Cl]; 3.641
- C-C: O=[C]C(=O)C[SiH3] + [CH2]CCl; 3.609
- C-Si: [CH2]C(=O)C(=O)CCCl + [SiH3]; 3.518
- C-C: [CH2]C(=O)C(=O)C[SiH3] + [CH2]Cl; 3.509
- C-C: O=[C]C[SiH3] + O=[C]CCCl; 3.214